Conformers, calculated (isolated molecules, atoms numbered as in the SMILES, hydrogens last, ±0.4 kJ/mol)

**CC(=O)O[C@@H](CCO)[N+](=O)[O-]**

| conformer | shape | ΔE (kJ/mol) |
| --- | --- | --- |
| 1 | C1-C2-O4-C5 177°; C2-O4-C5-C6 170°; O4-C5-C6-C7 -64°; C5-C6-C7-O8 -59°; C6-C7-O8-H20 178° | 0.0 |
| 2 | C1-C2-O4-C5 177°; C2-O4-C5-C6 171°; O4-C5-C6-C7 -175°; C5-C6-C7-O8 -82°; C6-C7-O8-H20 78°; hydrogen bond O8-H···O10 2.05 Å | 3.0 |
| 3 | C1-C2-O4-C5 174°; C2-O4-C5-C6 104°; O4-C5-C6-C7 -67°; C5-C6-C7-O8 -61°; C6-C7-O8-H20 83°; hydrogen bond O8-H···O3 2.06 Å | 3.7 |
| 4 | C1-C2-O4-C5 176°; C2-O4-C5-C6 169°; O4-C5-C6-C7 -66°; C5-C6-C7-O8 179°; C6-C7-O8-H20 66° | 6.5 |
| 5 | C1-C2-O4-C5 177°; C2-O4-C5-C6 172°; O4-C5-C6-C7 -177°; C5-C6-C7-O8 171°; C6-C7-O8-H20 172° | 6.9 |

**C=C[C@@H](Cc1ccccc1)N/C=C/CC(C)=O**

| conformer | shape | ΔE (kJ/mol) |
| --- | --- | --- |
| 1 | C1-C2-C3-C4 104°; C2-C3-C4-C5 -180°; C3-C4-C5-C6 71°; C2-C3-N11-C12 79°; C3-N11-C12-C13 -15° | 0.0 |
| 2 | C1-C2-C3-C4 107°; C2-C3-C4-C5 63°; C3-C4-C5-C6 89°; C2-C3-N11-C12 172°; C3-N11-C12-C13 143° | 2.4 |
| 3 | C1-C2-C3-C4 114°; C2-C3-C4-C5 -180°; C3-C4-C5-C6 -103°; C2-C3-N11-C12 65°; C3-N11-C12-C13 143° | 2.8 |
| 4 | C1-C2-C3-C4 113°; C2-C3-C4-C5 -71°; C3-C4-C5-C6 102°; C2-C3-N11-C12 156°; C3-N11-C12-C13 12° | 4.1 |
| 5 | C1-C2-C3-C4 107°; C2-C3-C4-C5 63°; C3-C4-C5-C6 87°; C2-C3-N11-C12 167°; C3-N11-C12-C13 -13° | 5.5 |

**C=C[C@@H](Cc1ccccc1)N/C=C\CC(C)=O**

| conformer | shape | ΔE (kJ/mol) |
| --- | --- | --- |
| 1 | C1-C2-C3-C4 116°; C2-C3-C4-C5 -63°; C3-C4-C5-C6 98°; C2-C3-N11-C12 65°; C3-N11-C12-C13 -158°; hydrogen bond N11-H···O17 2.09 Å | 0.0 |
| 2 | C1-C2-C3-C4 119°; C2-C3-C4-C5 -173°; C3-C4-C5-C6 -100°; C2-C3-N11-C12 68°; C3-N11-C12-C13 -160°; hydrogen bond N11-H···O17 2.07 Å | 0.7 |
| 3 | C1-C2-C3-C4 -111°; C2-C3-C4-C5 -59°; C3-C4-C5-C6 -75°; C2-C3-N11-C12 74°; C3-N11-C12-C13 168°; hydrogen bond N11-H···O17 2.06 Å | 1.0 |
| 4 | C1-C2-C3-C4 3°; C2-C3-C4-C5 -178°; C3-C4-C5-C6 80°; C2-C3-N11-C12 -63°; C3-N11-C12-C13 -147° | 4.8 |